Geometry, computed (isolated molecules, Å, at the energy minimum)

O=C(/C=C\c1ccc(F)cc1)OCO, C10H9FO3:

Rotational constants (GHz): 1.912, 0.274, 0.244

23
O=C(/C=C\c1ccc(F)cc1)OCO
O 0.162 -1.877 -0.391
C 0.693 -1.336 -1.340
C 0.800 0.099 -1.635
C 0.386 1.179 -0.939
C -0.312 1.411 0.325
C -0.452 2.756 0.703
C -1.086 3.121 1.881
C -1.592 2.118 2.686
F -2.208 2.453 3.828
C -1.486 0.780 2.349
C -0.846 0.428 1.170
O 1.304 -2.042 -2.310
C 1.236 -3.467 -2.124
O 1.980 -3.892 -1.043
H 1.316 0.294 -2.564
H 0.641 2.113 -1.430
H -0.052 3.529 0.061
H -1.190 4.155 2.175
H -1.901 0.031 3.007
H -0.754 -0.610 0.901
H 1.679 -3.880 -3.022
H 0.185 -3.738 -2.035
H 1.496 -3.625 -0.255

O=C(/C=C\c1ccc(F)cc1)OCc1cccs1, C14H11FO2S:

Rotational constants (GHz): 0.450, 0.403, 0.247

29
O=C(/C=C\c1ccc(F)cc1)OCc1cccs1
O -2.780 -0.718 1.314
C -2.335 -0.804 0.195
C -2.867 -0.049 -0.966
C -2.146 0.705 -1.804
C -0.711 1.003 -1.704
C -0.094 1.221 -0.469
C 1.262 1.505 -0.388
C 1.993 1.571 -1.561
F 3.308 1.837 -1.490
C 1.417 1.384 -2.804
C 0.057 1.111 -2.866
O -1.338 -1.633 -0.157
C -0.747 -2.384 0.926
C 0.333 -1.615 1.606
C 0.208 -0.738 2.652
C 1.447 -0.157 3.029
C 2.488 -0.605 2.263
S 1.965 -1.723 1.083
H -3.940 -0.114 -1.083
H -2.671 1.172 -2.630
H -0.678 1.187 0.440
H 1.747 1.668 0.562
H 2.024 1.455 -3.694
H -0.413 0.963 -3.830
H -0.358 -3.281 0.451
H -1.525 -2.648 1.637
H -0.743 -0.525 3.117
H 1.565 0.551 3.836
H 3.529 -0.340 2.335